Relaxed molecules: calculated positions (Å); atoms in the order of the SMILES, hydrogens last

| atom | x (Å) | y (Å) | z (Å) |
| --- | --- | --- | --- |
| C1 | -0.273 | 1.718 | 1.580 |
| S2 | -0.059 | 1.960 | -0.154 |
| O3 | 1.320 | 1.716 | -0.468 |
| O4 | -0.670 | 3.203 | -0.513 |
| C5 | -1.020 | 0.678 | -0.878 |
| C6 | -0.472 | 0.000 | -2.093 |
| C7 | -0.607 | -0.785 | -0.817 |
| C8 | 0.590 | -1.230 | -0.090 |
| C9 | 0.597 | -2.340 | 0.659 |
| C10 | 1.766 | -2.770 | 1.361 |
| N11 | 2.699 | -3.131 | 1.944 |
| H12 | -1.330 | 1.803 | 1.821 |
| H13 | 0.122 | 0.745 | 1.858 |
| H14 | 0.289 | 2.513 | 2.064 |
| H15 | -2.079 | 0.894 | -0.835 |
| H16 | 0.533 | 0.280 | -2.376 |
| H17 | -1.156 | -0.206 | -2.900 |
| H18 | -1.450 | -1.460 | -0.754 |
| H19 | 1.486 | -0.628 | -0.176 |
| H20 | -0.284 | -2.958 | 0.765 |

Bonds of each atom but hydrogen, with their lengths:
C1: S2 1.764, H12 1.087, H13 1.086, H14 1.087
S2: C1 1.764, O3 1.435, O4 1.431, C5 1.758
O3: S2 1.435
O4: S2 1.431
C5: S2 1.758, C6 1.495, C7 1.521, H15 1.082
C6: C5 1.495, C7 1.504, H16 1.081, H17 1.078
C7: C5 1.521, C6 1.504, C8 1.469, H18 1.082
C8: C7 1.469, C9 1.339, H19 1.083
C9: C8 1.339, C10 1.430, H20 1.081
C10: C9 1.430, N11 1.158
N11: C10 1.158

Double bonds: S2=O3, S2=O4, C8=C9
Triple bond: C10#N11

SMILES: CS(=O)(=O)[C@H]1C[C@H]1/C=C/C#N


| atom | x (Å) | y (Å) | z (Å) |
| --- | --- | --- | --- |
| C1 | -1.639 | -0.771 | 2.625 |
| C2 | -0.998 | 0.156 | 1.895 |
| C3 | -0.745 | 1.515 | 2.396 |
| C4 | -0.550 | 1.896 | 3.655 |
| F5 | -0.555 | 1.044 | 4.690 |
| C6 | -0.515 | -0.135 | 0.525 |
| C7 | 0.654 | 0.445 | 0.042 |
| C8 | 1.140 | 0.162 | -1.234 |
| C9 | 0.437 | -0.712 | -2.055 |
| O10 | 0.811 | -1.055 | -3.316 |
| C11 | 2.004 | -0.476 | -3.808 |
| C12 | -0.746 | -1.295 | -1.592 |
| C13 | -1.211 | -1.006 | -0.324 |
| H14 | -1.781 | -1.773 | 2.244 |
| H15 | -2.020 | -0.547 | 3.608 |
| H16 | -0.686 | 2.313 | 1.668 |
| H17 | -0.363 | 2.914 | 3.965 |
| H18 | 1.218 | 1.116 | 0.676 |
| H19 | 2.056 | 0.626 | -1.565 |
| H20 | 1.927 | 0.611 | -3.845 |
| H21 | 2.133 | -0.865 | -4.812 |
| H22 | 2.861 | -0.758 | -3.194 |
| H23 | -1.288 | -1.959 | -2.251 |
| H24 | -2.141 | -1.445 | 0.012 |

Bonds of each atom but hydrogen, with their lengths:
C1: C2 1.343, H14 1.081, H15 1.078
C2: C1 1.343, C3 1.470, C6 1.482
C3: C2 1.470, C4 1.330, H16 1.082
C4: C3 1.330, F5 1.341, H17 1.080
F5: C4 1.341
C6: C2 1.482, C7 1.391, C13 1.401
C7: C6 1.391, C8 1.394, H18 1.082
C8: C7 1.394, C9 1.390, H19 1.079
C9: C8 1.390, O10 1.359, C12 1.398
O10: C9 1.359, C11 1.414
C11: O10 1.414, H20 1.090, H21 1.084, H22 1.091
C12: C9 1.398, C13 1.381, H23 1.081
C13: C6 1.401, C12 1.381, H24 1.082

Double bonds: C1=C2, C3=C4
Aromatic bonds: C6:C7, C6:C13, C7:C8, C8:C9, C9:C12, C12:C13

SMILES: C=C(/C=C\F)c1ccc(OC)cc1


| atom | x (Å) | y (Å) | z (Å) |
| --- | --- | --- | --- |
| F1 | 0.608 | -3.492 | 0.843 |
| C2 | 0.087 | -2.336 | 0.365 |
| O3 | -0.581 | -1.564 | 1.297 |
| C4 | 0.685 | -1.074 | 0.760 |
| C5 | 0.611 | 0.167 | -0.068 |
| C6 | -0.538 | 0.336 | -1.087 |
| C7 | -0.607 | 1.826 | -0.688 |
| C8 | 0.123 | 1.463 | 0.623 |
| H9 | -0.407 | -2.504 | -0.583 |
| H10 | 1.489 | -1.138 | 1.486 |
| H11 | 1.578 | 0.330 | -0.547 |
| H12 | -1.426 | -0.197 | -0.749 |
| H13 | -0.335 | 0.090 | -2.126 |
| H14 | 0.019 | 2.439 | -1.333 |
| H15 | -1.592 | 2.281 | -0.609 |
| H16 | 0.875 | 2.151 | 1.004 |
| H17 | -0.585 | 1.220 | 1.414 |

Bonds of each atom but hydrogen, with their lengths:
F1: C2 1.355
C2: F1 1.355, O3 1.382, C4 1.451, H9 1.082
O3: C2 1.382, C4 1.460
C4: C2 1.451, O3 1.460, C5 1.494, H10 1.085
C5: C4 1.494, C6 1.545, C8 1.548, H11 1.091
C6: C5 1.545, C7 1.544, H12 1.089, H13 1.087
C7: C6 1.544, C8 1.544, H14 1.088, H15 1.088
C8: C5 1.548, C7 1.544, H16 1.088, H17 1.089

SMILES: F[C@H]1O[C@@H]1C1CCC1